## Isomers (computed, isolated molecules, 298.15 K)

### C9H15Cl (±0.8 kJ/mol)

isomer: ΔH relative to the lowest isomer listed (kJ/mol)
Cl[C@@H]1CC[C@H]2CCC[C@@H]2C1: 0
Cl[C@@H]1CC[C@@H]2CCC[C@H]2C1: 1
Cl[C@@H]1CC[C@H]2CCC[C@H]2C1: 3
Cl[C@@H]1CC[C@@H]2CCC[C@@H]2C1: 10

### C8H9F2N3OS2 (±1.1 kJ/mol)

O=C(C[C@@H]1CC[C@@H](C(F)F)S1)c1nnsn1: 0
O=C(C[C@@H]1CC[C@H](C(F)F)S1)c1nnsn1: 1

### C16H19N3S (±4 kJ/mol)

CSc1ccc2ccc(/N=N/[C@@H]3CCCNC3)cc2c1: 0
c1ccc2c(SCCN[C@@H]3CN[C@@H]4C[C@H]34)nccc2c1: 20
C(=N\c1cccc2nnccc12)/[C@@H]1CCCCSCC1: 49
c1nc2c(s1)[C@@H](CCc1ccc3c(c1)NCCCN3)C2: 60

### C12H20O3S (±3 kJ/mol)

CC(=O)[C@@]12CCC[C@@H]1CCC[C@@H]2S(C)(=O)=O: 0
C1C[C@@H](C[C@@H]2SCC[C@@H]3COCO[C@H]32)CO1: 90

### C12H23BClN3O5Si (±1.4 kJ/mol)

CN1[C@@H](B(O)O)OC[C@H](O)[C@@]1(Cl)N(Cc1ncco1)[Si](C)(C)C: 0
CN1[C@@H](B(O)O)OC[C@@H](O)[C@@]1(Cl)N(Cc1ncco1)[Si](C)(C)C: 6
CN1[C@@H](B(O)O)OC[C@@H](O)[C@]1(Cl)N(Cc1ncco1)[Si](C)(C)C: 29
CN1[C@@H](B(O)O)OC[C@H](O)[C@]1(Cl)N(Cc1ncco1)[Si](C)(C)C: 34

### C9H16OSSi (±0.9 kJ/mol)

C=C[C@@H](S/C=C/C=O)[Si](C)(C)C: 0
C=C[C@@H](S/C=C\C=O)[Si](C)(C)C: 4

### C16H21N3O (±1.3 kJ/mol)

C=C[C@@H]1CCC[C@@H]2N[C@H](C(=O)Nc3ccccc3)N[C@@H]12: 0
C=C[C@@H]1CCC[C@@H]2N[C@@H](C(=O)Nc3ccccc3)N[C@@H]12: 4
C=C[C@@H]1CCC[C@@H]2N[C@@H](C(=O)Nc3ccccc3)N[C@H]12: 8
C=C[C@@H]1CCC[C@@H]2N[C@H](C(=O)Nc3ccccc3)N[C@H]12: 10

### C15H22N4O5 (±4 kJ/mol)

N#C[C@@]1(CO[C@@H]2[C@@H](C(N)=O)CCCN2C(=O)O)CO[C@@H]2CCN[C@@H]21: 0
CNc1ccccc1NC(=O)N[C@@]1(CCO)CC[C@H]([N+](=O)[O-])OC1: 288
O=C(OCO[C@@H]1CCC[C@@H]2CCCC[C@@H]2C1)c1n[nH]c([N+](=O)[O-])n1: 372